**Bond strengths (computed, isolated molecules, 298.15 K, some bonds left out, ±1.9 kJ/mol)**

[SiH3]c1ccncn1:

bond	radicals formed	bond dissociation enthalpy (kJ/mol)
C-Si	[SiH3] + [c]1ccncn1	378
Si-H	[SiH2]c1ccncn1 + hydrogen atom, [H]	379
C-H	[SiH3]c1c[c]ncn1 + hydrogen atom, [H]	443
C-H	[SiH3]c1ccn[c]n1 + hydrogen atom, [H]	454
C-H	[SiH3]c1[c]cncn1 + hydrogen atom, [H]	474

C=CCC(Br)CC:

bond	radicals formed	bond dissociation enthalpy (kJ/mol)
C-Br	C=CC[CH]CC + bromine atom, [Br]	301
C-C	allyl radical, [CH2]C=C + CC[CH]Br	312
C-H	C=C[CH]C(Br)CC + hydrogen atom, [H]	356
C-C	[CH2]C(Br)CC=C + methyl radical, [CH3]	368
C-C	C=CC[CH]Br + ethyl radical, [CH2]C	373
C-H	C=CCC(Br)[CH]C + hydrogen atom, [H]	401
C-H	C=CC[C](Br)CC + hydrogen atom, [H]	408
C-C	vinyl radical, [CH]=C + [CH2]C(Br)CC	411
C-H	[CH2]CC(Br)CC=C + hydrogen atom, [H]	426
C-H	C=[C]CC(Br)CC + hydrogen atom, [H]	452
C-H	[CH]=CCC(Br)CC + hydrogen atom, [H]	465

CCOc1oncc1F:

bond	radicals formed	bond dissociation enthalpy (kJ/mol)
C-O	ethyl radical, [CH2]C + [O]c1oncc1F	226
C-C	methyl radical, [CH3] + [CH2]Oc1oncc1F	381
C-H	C[CH]Oc1oncc1F + hydrogen atom, [H]	410
C-H	[CH2]COc1oncc1F + hydrogen atom, [H]	432
C-O	CC[O] + Fc1[c]onc1	457
C-H	CCOc1on[c]c1F + hydrogen atom, [H]	491
C-F	CCOc1[c]cno1 + fluorine atom, [F]	518

NCCC(=O)Br:

bond	radicals formed	bond dissociation enthalpy (kJ/mol)
C-Br	NCC[C]=O + bromine atom, [Br]	292
C-C	[CH2]N + [CH2]C(=O)Br	333
C-N	amino radical, [NH2] + [CH2]CC(=O)Br	364
C-H	N[CH]CC(=O)Br + hydrogen atom, [H]	385
C-H	NC[CH]C(=O)Br + hydrogen atom, [H]	394
N-H	[NH]CCC(=O)Br + hydrogen atom, [H]	423

CC(=O)C(=O)C[SiH3]:

bond	radicals formed	bond dissociation enthalpy (kJ/mol)
C-C	acetyl radical, C[C]=O + O=[C]C[SiH3]	309
C-Si	[CH2]C(=O)C(C)=O + [SiH3]	339
C-C	CC(=O)[C]=O + [CH2][SiH3]	349
C-C	methyl radical, [CH3] + O=[C]C(=O)C[SiH3]	356
Si-H	CC(=O)C(=O)C[SiH2] + hydrogen atom, [H]	385
C-H	CC(=O)C(=O)[CH][SiH3] + hydrogen atom, [H]	392
C-H	[CH2]C(=O)C(=O)C[SiH3] + hydrogen atom, [H]	398

O=[N+]([O-])C=CC(F)(F)F:

bond	radicals formed	bond dissociation enthalpy (kJ/mol)
C-N	O=[N+][O-] + [CH]=CC(F)(F)F	287
C-C	[CH]=C[N+](=O)[O-] + F[C](F)F	450
C-F	O=[N+]([O-])C=C[C](F)F + fluorine atom, [F]	461
C-H	O=[N+]([O-])C=[C]C(F)(F)F + hydrogen atom, [H]	492
C-H	O=[N+]([O-])[C]=CC(F)(F)F + hydrogen atom, [H]	496

O=CC1CCCC(O)O1:

bond	radicals formed	bond dissociation enthalpy (kJ/mol)
C-C	formyl radical, [CH]=O + OC1CCC[CH]O1	337
C-H	O=[C]C1CCCC(O)O1 + hydrogen atom, [H]	377
C-H	O=CC1CCC[C](O)O1 + hydrogen atom, [H]	396
C-O	O=CC1CCC[CH]O1 + hydroxyl radical, [OH]	418
C-H	O=CC1C[CH]CC(O)O1 + hydrogen atom, [H]	419
C-H	O=CC1[CH]CCC(O)O1 + hydrogen atom, [H]	420
C-H	O=CC1CC[CH]C(O)O1 + hydrogen atom, [H]	424
O-H	[O]C1CCCC(C=O)O1 + hydrogen atom, [H]	444

NC1CCCC(N)O1:

bond	radicals formed	bond dissociation enthalpy (kJ/mol)
C-N	amino radical, [NH2] + NC1CCC[CH]O1	375
C-H	N[C]1CCCC(N)O1 + hydrogen atom, [H]	392
C-H	NC1C[CH]CC(N)O1 + hydrogen atom, [H]	413
C-H	NC1[CH]CCC(N)O1 + hydrogen atom, [H]	422
N-H	[NH]C1CCCC(N)O1 + hydrogen atom, [H]	429